Torsional energies of C=C(C)[C@@H]1C=C(c2cccs2)C1 (computed, gas phase, the rest relaxed at each angle, atoms numbered as in the SMILES, hydrogens last, ±0.1 kcal/mol):

C5-C6-C7-C8 angle (degrees)  energy (kcal/mol)
-120                         3.2
-60                          3.1
0                            0.8
60                           3.1
120                          3.1
180                          0.0